# Computed bonds broken and formed (isolated molecules, 298.15 K, bond dissociation enthalpies in kJ/mol, from a machine-learned potential, ±2 kJ/mol)

CN(C)c1cocc1C1CC1 + chlorine, ClCl → hydrogen chloride, Cl + CN(C)c1coc(Cl)c1C1CC1; broken H-C in CN(C)c1cocc1C1CC1 498, Cl-Cl in chlorine, ClCl 242; formed H-Cl in hydrogen chloride, Cl 431, C-Cl in CN(C)c1coc(Cl)c1C1CC1 424; ΔH 740 - 855 = -115 kJ/mol